## Enthalpies of isomers (computed, isolated molecules, 298.15 K)

### C9H12F2O (±0.01 eV)

| isomer | enthalpy above the lowest of these (eV) |
| --- | --- |
| C=CC[C@H](C=C)O/C=C\C(F)F | 0.030 |
| C=CC[C@H](C=C)O/C=C/C(F)F | 0.000 |

### C16H17N (±0.012 eV)

| isomer | enthalpy above the lowest of these (eV) |
| --- | --- |
| Cc1ccc([C@H]2CC[C@@H]2c2ccncc2)cc1 | 0.000 |
| Cc1ccc([C@H]2CC[C@H]2c2ccncc2)cc1 | 0.072 |

### C3H3N5O3 (±0.009 eV)

| isomer | enthalpy above the lowest of these (eV) |
| --- | --- |
| O=C(O)O/N=C\c1nnn[nH]1 | 0.000 |
| O=C(O)O/N=C/c1nnn[nH]1 | 0.060 |

### C10H10O2 (±0.02 eV)

| isomer | enthalpy above the lowest of these (eV) |
| --- | --- |
| O=C[C@H]1O[C@@H]1Cc1ccccc1 | 1.579 |
| C#CCC(=O)O[C@H](C#CC)C=C | 4.086 |
| C=Cc1ccc(CC(=O)O)cc1 | 0.000 |
| CCC(=C=O)Oc1ccccc1 | 1.772 |
| CC#C[C@@H]1C=C[C@@H](C(=O)O)C=C1 | 2.115 |

### C17H16 (±0.03 eV)

| isomer | enthalpy above the lowest of these (eV) |
| --- | --- |
| C=Cc1cccc(/C=C/Cc2ccccc2)c1 | 0.123 |
| CC#C[C@H](c1ccccc1)c1ccc(C)cc1 | 0.682 |
| C=C(/C=C/c1ccccc1)Cc1ccccc1 | 0.000 |
| C#CC[C@H](c1ccccc1)c1ccc(C)cc1 | 0.811 |
| C#Cc1cc(Cc2ccccc2)ccc1CC | 0.639 |
| C(=C(/c1ccccc1)C1CC1)/c1ccccc1 | 0.452 |
| C(=CCc1ccccc1)=CCc1ccccc1 | 0.732 |

### C5H4ClNOS (±0.018 eV)

| isomer | enthalpy above the lowest of these (eV) |
| --- | --- |
| CC(=O)c1nc(Cl)cs1 | 0.501 |
| CC(=O)c1csc(Cl)n1 | 0.555 |
| NC(=O)c1cscc1Cl | 0.038 |
| O/C(=C\Cl)c1nccs1 | 0.932 |
| NC(=O)c1ccc(Cl)s1 | 0.128 |
| NC(=O)c1sccc1Cl | 0.000 |

### C4H4ClN (±0.013 eV)

| isomer | enthalpy above the lowest of these (eV) |
| --- | --- |
| C/C(C#N)=C\Cl | 0.000 |
| N#CC/C=C\Cl | 0.144 |
| Cln1cccc1 | 0.855 |
| N#C/C=C/CCl | 0.094 |

### C10H14ClNO (±0.02 eV)

| isomer | enthalpy above the lowest of these (eV) |
| --- | --- |
| COc1ccc([C@H](N)CCCl)cc1 | 0.568 |
| Nc1ccc([C@H](CO)CCCl)cc1 | 0.078 |
| CN(C)COCc1ccc(Cl)cc1 | 1.100 |
| Nc1ccc(CC[C@H](Cl)CO)cc1 | 0.000 |
| Nc1ccc(C[C@H](Cl)CCO)cc1 | 0.057 |
| COCC[C@H](N)c1ccc(Cl)cc1 | 0.713 |